Tautomeric equilibria (calculated, isolated molecules, 298.15 K, ±0.4 kcal/mol)

tautomer A	tautomer B	ΔH (A to B) (kcal/mol)	ΔG (A to B) (kcal/mol)
CC(=O)C(=O)CC=CO	CC(=O)C(=O)CCC=O	-6.8	-7.5
C=C(O)C(O)=CCC=O	CC(=O)C(=O)CCC=O	-17.5	-18.6
C=C(O)C(O)C=CC=O	CC(=O)C(=O)CCC=O	-23.0	-23.5
CC(=O)C(O)=CC=CO	CC(=O)C(=O)CCC=O	-4.1	-5.4